# Calculated conformers (isolated molecules, atoms numbered as in the SMILES, hydrogens last, from a machine-learned potential, ±0.4 kJ/mol)

## NNc1ncn(/C(=N/O)NO)n1

conformer	shape	relative energy (kJ/mol)
1	H13-N1-N2-C3 -86°; N1-N2-C3-N4 -163°; C5-N6-C7-N8 25°; C7-N8-O9-H17 180°; N6-C7-N10-O11 45°; hydrogen bond O11-H···N12 2.19 Å	0.00
2	H13-N1-N2-C3 80°; N1-N2-C3-N4 164°; C5-N6-C7-N8 24°; C7-N8-O9-H17 180°; N6-C7-N10-O11 45°; hydrogen bond O11-H···N12 2.20 Å	1.33
3	H13-N1-N2-C3 84°; N1-N2-C3-N4 -25°; C5-N6-C7-N8 26°; C7-N8-O9-H17 -180°; N6-C7-N10-O11 45°; hydrogen bond O11-H···N12 2.22 Å	3.75
4	H13-N1-N2-C3 85°; N1-N2-C3-N4 163°; C5-N6-C7-N8 -22°; C7-N8-O9-H17 179°; N6-C7-N10-O11 135°; hydrogen bond N10-H···N12 2.24 Å; hydrogen bond O11-H···O9 2.11 Å	6.55
5	H13-N1-N2-C3 31°; N1-N2-C3-N4 25°; C5-N6-C7-N8 -22°; C7-N8-O9-H17 178°; N6-C7-N10-O11 135°; hydrogen bond N10-H···N12 2.23 Å; hydrogen bond O11-H···O9 2.12 Å	10.82

## NNc1ncn(/C(=N\O)NO)n1

conformer	shape	relative energy (kJ/mol)
1	H13-N1-N2-C3 30°; N1-N2-C3-N4 -163°; C5-N6-C7-N8 15°; C7-N8-O9-H17 176°; N6-C7-N10-O11 62°; hydrogen bond O11-H···N12 2.19 Å	0.00
2	H13-N1-N2-C3 -80°; N1-N2-C3-N4 -164°; C5-N6-C7-N8 -16°; C7-N8-O9-H17 -176°; N6-C7-N10-O11 -61°; hydrogen bond O11-H···N12 2.20 Å	1.38
3	H13-N1-N2-C3 -84°; N1-N2-C3-N4 23°; C5-N6-C7-N8 -16°; C7-N8-O9-H17 -175°; N6-C7-N10-O11 -61°; hydrogen bond O11-H···N12 2.20 Å	4.49
4	H13-N1-N2-C3 -33°; N1-N2-C3-N4 164°; C5-N6-C7-N8 -22°; C7-N8-O9-H17 -178°; N6-C7-N10-O11 165°; hydrogen bond O11-H···N8 1.96 Å	7.73
5	H13-N1-N2-C3 -30°; N1-N2-C3-N4 -23°; C5-N6-C7-N8 24°; C7-N8-O9-H17 178°; N6-C7-N10-O11 -165°; hydrogen bond O11-H···N8 1.97 Å	12.33

## NNc1ncn(C(=O)Nc2ccccc2)n1

conformer	shape	relative energy (kJ/mol)
1	H17-N1-N2-C3 32°; N1-N2-C3-N4 -163°; C5-N6-C7-O8 1°; N6-C7-N9-C10 179°; C7-N9-C10-C11 0°; hydrogen bond N9-H···N16 2.13 Å	0.00
2	H17-N1-N2-C3 31°; N1-N2-C3-N4 22°; C5-N6-C7-O8 -1°; N6-C7-N9-C10 -179°; C7-N9-C10-C11 -4°; hydrogen bond N9-H···N16 2.13 Å	3.92

## NNc1ncnc(C#Cc2cnns2)n1

conformer	shape	relative energy (kJ/mol)
1	H16-N1-N2-C3 -53°; N1-N2-C3-N4 178°	0.00
2	H16-N1-N2-C3 -48°; N1-N2-C3-N4 175°	0.16
3	H16-N1-N2-C3 -55°; N1-N2-C3-N4 179°	0.23
4	H16-N1-N2-C3 -60°; N1-N2-C3-N4 0°	0.56
5	H16-N1-N2-C3 -60°; N1-N2-C3-N4 0°	0.63

## NNc1ncnc(C(=O)O)n1

conformer	shape	relative energy (kJ/mol)
1	H12-N1-N2-C3 58°; N1-N2-C3-N4 180°; N6-C7-C8-O9 -179°; C7-C8-O10-H16 0°; hydrogen bond O10-H···N6 1.97 Å	0.00
2	H12-N1-N2-C3 -57°; N1-N2-C3-N4 1°; N6-C7-C8-O9 -180°; C7-C8-O10-H16 0°; hydrogen bond O10-H···N6 1.97 Å	2.41
3	H12-N1-N2-C3 53°; N1-N2-C3-N4 2°; N6-C7-C8-O9 -1°; C7-C8-O10-H16 0°; hydrogen bond O10-H···N11 1.99 Å	8.26

## NNc1ncnc([C@@H](N)NOC(N)=O)c1NN

conformer	shape	relative energy (kJ/mol)
1	H18-N1-N2-C3 86°; N1-N2-C3-N4 -10°; N6-C7-C8-N9 -2°; C7-C8-N9-H23 -127°; C7-C8-N10-O11 172°; hydrogen bond N9-H···N6 2.08 Å; hydrogen bond N16-H···O14 2.02 Å	0.00
2	H18-N1-N2-C3 27°; N1-N2-C3-N4 10°; N6-C7-C8-N9 145°; C7-C8-N9-H23 -171°; C7-C8-N10-O11 -52°; hydrogen bond N16-H···N9 2.05 Å; hydrogen bond N17-H···O14 2.24 Å	2.36
3	H18-N1-N2-C3 27°; N1-N2-C3-N4 10°; N6-C7-C8-N9 95°; C7-C8-N9-H23 -78°; C7-C8-N10-O11 61°	11.81
4	H18-N1-N2-C3 24°; N1-N2-C3-N4 15°; N6-C7-C8-N9 -108°; C7-C8-N9-H23 64°; C7-C8-N10-O11 -170°; hydrogen bond N10-H···O14 2.11 Å	18.64
5	H18-N1-N2-C3 85°; N1-N2-C3-N4 -11°; N6-C7-C8-N9 107°; C7-C8-N9-H23 70°; C7-C8-N10-O11 62°	23.42